Reaction energies, calculated (isolated molecules, 298.15 K, machine-learned potential, ±0.8 kcal/mol)

reaction: heat of reaction (kcal/mol); ΔG (kcal/mol); log10 K
CC(=O)NC1CCCC(c2ccccc2)C1 + chlorine, ClCl -> CC(=O)NC1CC(Cl)CC(c2ccccc2)C1 + hydrogen chloride, Cl: -31.4; -30.2; 22.1
CC(=O)NC1CCCC(c2ccccc2)C1 + chlorine, ClCl -> CC(=O)NC1CC(c2ccccc2)CCC1Cl + hydrogen chloride, Cl: -31.3; -30.5; 22.4
CC(=O)NC1CCCC(c2ccccc2)C1 + nitric acid, O[N+](=O)[O-] -> CC(=O)NC1CCCC(c2ccc([N+](=O)[O-])cc2)C1 + water, O: -31.1; -29.5; 21.6
CC(=O)NC1CCCC(c2ccccc2)C1 + nitric acid, O[N+](=O)[O-] -> CC(=O)NC1CCCC(c2ccccc2[N+](=O)[O-])C1 + water, O: -27.6; -25.8; 18.9
CC(=O)NC1CCCC(c2ccccc2)C1 + methane, C -> ethane, CC + O=CNC1CCCC(c2ccccc2)C1: 8.8; 8.5; -6.2
CC(=O)NC1CCCC(c2ccccc2)C1 + chlorine, ClCl -> CC(=O)NC1CCCC(c2ccccc2Cl)C1 + hydrogen chloride, Cl: -28.8; -28.0; 20.5
CC(=O)NC1CCCC(c2ccccc2)C1 + chlorine, ClCl -> CC(=O)NC1CCCC(c2ccc(Cl)cc2)C1 + hydrogen chloride, Cl: -29.5; -28.8; 21.1
CC(=O)NC1CCCC(c2ccccc2)C1 + water, O -> acetic acid, CC(=O)O + NC1CCCC(c2ccccc2)C1: 5.6; 4.4; -3.2
CC(=O)OC1CCCC(C(=O)O)C1 + water, O -> acetic acid, CC(=O)O + O=C(O)C1CCCC(O)C1: 4.1; 2.7; -2.0
CC(=O)OC1CCCC(C(=O)O)C1 + chlorine, ClCl -> CC(=O)OC1CCCC(Cl)(C(=O)O)C1 + hydrogen chloride, Cl: -28.0; -26.9; 19.7
CC(=O)OC1CCCC(C(=O)O)C1 + methane, C -> ethane, CC + O=COC1CCCC(C(=O)O)C1: 10.0; 9.8; -7.2
CC(=O)OC1CCCC(C(=O)O)C1 + methanol, CO -> COC(=O)C1CCCC(OC(C)=O)C1 + water, O: -5.0; -3.7; 2.7
CC(=O)OC1CCCC(C(=O)O)C1 + methylamine, CN -> CNC(=O)C1CCCC(OC(C)=O)C1 + water, O: -6.8; -6.2; 4.6
CC(=O)OC1CCCC(C(=O)O)C1 + chlorine, ClCl -> CC(=O)OC1CCC(Cl)C(C(=O)O)C1 + hydrogen chloride, Cl: -30.6; -29.9; 21.9
CC(=O)OC1CCCC(C(=O)O)C1 -> acetoxycyclohexane, CC(=O)OC1CCCCC1 + carbon dioxide, O=C=O: -5.8; -16.4; 12.0
CC(=O)OC1CCCC(C(=O)O)C1 + methane, C -> CC(=O)OC1CCCC(C)C1 + formic acid, O=CO: 8.5; 6.6; -4.8